## Interaction energies of OCC[C@@H]1CS1 and Cl, O···Cl (calculated, gas phase, molecules kept rigid in the shapes that they have in contact, zero with the same shapes far apart, from a machine-learned potential, ±0.4 kJ/mol)

| distance (Å) | interaction energy (kJ/mol) |
| --- | --- |
| 2.72 | -10.4 |
| 2.92 | -25.8 |
| 3.12 | -29.1 |
| 3.32 | -27.2 |
| 3.52 | -23.5 |
| 3.82 | -17.6 |
| 4.12 | -12.8 |
| 4.62 | -7.4 |
| 5.12 | -4.4 |
| 6.12 | -1.7 |
| 7.12 | -0.8 |
| 9.12 | -0.2 |